A distorted molecule, calculated positions (Å) and forces (kcal/mol/Å, ±0.2). Atoms in the order of the SMILES, hydrogens last

# COC(=O)C/C=C\COP(=O)(OC)OC

Energy above the relaxed shape: 12.3 kcal/mol

30
positions, forces
C -4.485 -0.476 -2.211 -0.3 0.0 -0.4
O -3.489 0.454 -1.771 0.0 0.3 -0.3
C -2.776 0.043 -0.711 0.4 0.7 0.1
O -2.966 -1.006 -0.151 -0.2 -0.8 0.3
C -1.695 1.037 -0.359 -0.3 0.2 0.0
C -1.466 1.160 1.119 0.1 -0.3 0.4
C -0.811 0.277 1.875 0.3 -0.2 0.3
C -0.197 -0.986 1.373 -0.4 0.2 -0.6
O 1.245 -0.925 1.543 0.7 0.1 0.2
P 2.144 -0.461 0.345 -3.1 -1.2 -2.0
O 1.416 0.054 -0.816 1.0 -0.8 0.5
O 3.047 -1.718 0.104 -0.1 0.6 0.4
C 4.007 -1.662 -0.959 0.6 -0.9 -0.1
O 3.173 0.552 0.976 -1.7 7.7 -0.1
C 2.718 1.889 1.220 -25.3 27.8 -69.5
H -4.977 0.000 -3.051 0.3 -0.2 0.4
H -5.192 -0.676 -1.411 -0.2 0.0 0.1
H -4.020 -1.410 -2.515 0.1 -0.1 0.0
H -0.781 0.691 -0.850 0.3 -0.1 -0.2
H -1.952 2.000 -0.793 0.0 0.1 -0.2
H -1.882 2.034 1.604 -0.1 0.2 -0.2
H -0.697 0.471 2.935 -0.2 0.0 -0.2
H -0.518 -1.840 1.964 0.1 -0.1 0.2
H -0.436 -1.173 0.332 0.0 0.1 0.2
H 4.792 -0.950 -0.713 0.1 0.2 0.0
H 4.426 -2.658 -1.044 -0.2 0.5 -0.2
H 3.521 -1.377 -1.890 -0.1 0.0 0.1
H 3.574 2.444 1.587 -0.2 1.7 -3.8
H 2.272 2.419 0.113 30.9 -36.8 78.6
H 1.929 1.885 1.970 -2.2 1.1 -4.0